Calculated conformers (isolated molecules, atoms numbered as in the SMILES, hydrogens last, ±0.4 kJ/mol)

**C/C=C\C(=O)OC[C@H]1CO1**

conformer	shape	energy above the lowest (kJ/mol)
1	C2-C3-C4-O5 0°; C3-C4-O6-C7 -179°; C4-O6-C7-C8 -80°; O6-C7-C8-C9 -147°	0.0
2	C2-C3-C4-O5 -1°; C3-C4-O6-C7 179°; C4-O6-C7-C8 -87°; O6-C7-C8-C9 99°	0.1
3	C2-C3-C4-O5 3°; C3-C4-O6-C7 -179°; C4-O6-C7-C8 -178°; O6-C7-C8-C9 -150°	0.8
4	C2-C3-C4-O5 -4°; C3-C4-O6-C7 179°; C4-O6-C7-C8 78°; O6-C7-C8-C9 85°	1.2
5	C2-C3-C4-O5 3°; C3-C4-O6-C7 -180°; C4-O6-C7-C8 180°; O6-C7-C8-C9 96°	2.3

**C/C=C/C(=O)OCCCO**

conformer	shape	energy above the lowest (kJ/mol)
1	C2-C3-C4-O5 1°; C3-C4-O6-C7 -178°; C4-O6-C7-C8 -96°; O6-C7-C8-C9 65°; C7-C8-C9-O10 59°; hydrogen bond O10-H···O5 1.97 Å	0.0
2	C2-C3-C4-O5 1°; C3-C4-O6-C7 -180°; C4-O6-C7-C8 178°; O6-C7-C8-C9 61°; C7-C8-C9-O10 -75°	12.5
3	C2-C3-C4-O5 0°; C3-C4-O6-C7 -180°; C4-O6-C7-C8 82°; O6-C7-C8-C9 61°; C7-C8-C9-O10 62°	13.5
4	C2-C3-C4-O5 0°; C3-C4-O6-C7 178°; C4-O6-C7-C8 -86°; O6-C7-C8-C9 -63°; C7-C8-C9-O10 71°	14.0
5	C2-C3-C4-O5 1°; C3-C4-O6-C7 -179°; C4-O6-C7-C8 82°; O6-C7-C8-C9 -179°; C7-C8-C9-O10 -61°	15.2

**C/C=C\C(=O)OCCCO**

conformer	shape	energy above the lowest (kJ/mol)
1	C2-C3-C4-O5 -177°; C3-C4-O6-C7 -179°; C4-O6-C7-C8 -96°; O6-C7-C8-C9 65°; C7-C8-C9-O10 60°; hydrogen bond O10-H···O5 1.98 Å	0.0
2	C2-C3-C4-O5 -4°; C3-C4-O6-C7 180°; C4-O6-C7-C8 179°; O6-C7-C8-C9 -60°; C7-C8-C9-O10 76°	5.2
3	C2-C3-C4-O5 4°; C3-C4-O6-C7 -180°; C4-O6-C7-C8 -179°; O6-C7-C8-C9 65°; C7-C8-C9-O10 63°	7.1
4	C2-C3-C4-O5 -1°; C3-C4-O6-C7 180°; C4-O6-C7-C8 -81°; O6-C7-C8-C9 -179°; C7-C8-C9-O10 61°	7.9
5	C2-C3-C4-O5 2°; C3-C4-O6-C7 -179°; C4-O6-C7-C8 -179°; O6-C7-C8-C9 -64°; C7-C8-C9-O10 -60°	9.0

**C/C=C/C(=O)OCN**

conformer	shape	energy above the lowest (kJ/mol)
1	C2-C3-C4-O5 0°; C3-C4-O6-C7 180°; C4-O6-C7-N8 -179°; O6-C7-N8-H16 -61°	0.0
2	C2-C3-C4-O5 -180°; C3-C4-O6-C7 180°; C4-O6-C7-N8 180°; O6-C7-N8-H16 -61°	2.3
3	C2-C3-C4-O5 1°; C3-C4-O6-C7 180°; C4-O6-C7-N8 -179°; O6-C7-N8-H16 -115°	14.5
4	C2-C3-C4-O5 179°; C3-C4-O6-C7 180°; C4-O6-C7-N8 178°; O6-C7-N8-H16 113°	16.0

**C/C=C\C(=O)OCN**

conformer	shape	energy above the lowest (kJ/mol)
1	C2-C3-C4-O5 176°; C3-C4-O6-C7 180°; C4-O6-C7-N8 71°; O6-C7-N8-H16 -65°	0.0
2	C2-C3-C4-O5 6°; C3-C4-O6-C7 -180°; C4-O6-C7-N8 -179°; O6-C7-N8-H16 -61°	0.6
3	C2-C3-C4-O5 -176°; C3-C4-O6-C7 180°; C4-O6-C7-N8 180°; O6-C7-N8-H16 61°	7.1
4	C2-C3-C4-O5 1°; C3-C4-O6-C7 -180°; C4-O6-C7-N8 -179°; O6-C7-N8-H16 118°	15.1

**C/C=C/C(=O)OCc1ccc(Cl)cc1**

conformer	shape	energy above the lowest (kJ/mol)
1	C2-C3-C4-O5 0°; C3-C4-O6-C7 179°; C4-O6-C7-C8 -86°; O6-C7-C8-C9 -85°	0.0
2	C2-C3-C4-O5 177°; C3-C4-O6-C7 177°; C4-O6-C7-C8 -86°; O6-C7-C8-C9 -85°	2.4
3	C2-C3-C4-O5 0°; C3-C4-O6-C7 -180°; C4-O6-C7-C8 180°; O6-C7-C8-C9 90°	3.3
4	C2-C3-C4-O5 1°; C3-C4-O6-C7 -180°; C4-O6-C7-C8 -179°; O6-C7-C8-C9 -59°	3.5
5	C2-C3-C4-O5 1°; C3-C4-O6-C7 180°; C4-O6-C7-C8 -177°; O6-C7-C8-C9 -13°	4.4